## Calculated bonds broken and formed (gas phase, 298.15 K, bond dissociation enthalpies in kcal/mol, ±0.5 kcal/mol)

CSC=CC(=O)CCCO + CCl -> CCCO + CSC=CC(=O)CCl
Broken: C-C in CSC=CC(=O)CCCO 85.5, C-Cl in CCl 83.6
Formed: C-C in CCCO 89.7, C-Cl in CSC=CC(=O)CCl 75.8
ΔH = 169.1 - 165.5 = 3.6 kcal/mol

CSC=CC(C)=O + Cl -> CSC=CC(=O)CCl + [H][H]
Broken: C-H in CSC=CC(C)=O 96.0, Cl-H in Cl 103.0
Formed: C-Cl in CSC=CC(=O)CCl 75.8, H-H in [H][H] 104.1
ΔH = 199.0 - 179.9 = 19.1 kcal/mol

CSCC(=O)C=CCC(C)=O + N -> CSCC(=O)C=CCC(N)=O + C
Broken: C-C in CSCC(=O)C=CCC(C)=O 85.6, N-H in N 107.2
Formed: C-N in CSCC(=O)C=CCC(N)=O 100.9, C-H in C 104.7
ΔH = 192.8 - 205.6 = -12.8 kcal/mol